**Proton affinities, calculated (gas phase, 298.15 K, from a machine-learned potential, ±0.4 kcal/mol)**

O=Cc1ccc(S)cc1:

ion formed	atom	proton affinity (kcal/mol)
[OH+]=Cc1ccc(S)cc1	O	205.3
O=Cc1ccc([SH2+])cc1	S	182.3

OC1C=COC=C1:

ion formed	atom	proton affinity (kcal/mol)
OC1C=C[OH+]C=C1	O	171.5

CCCSCC:

ion formed	atom	proton affinity (kcal/mol)
CCC[SH+]CC	S	205.5